Computed bond strengths of CC(=O)CCC(=O)OC(C)C (isolated molecules, 298.15 K, ±2 kJ/mol):

| bond | radicals formed | bond dissociation enthalpy (kJ/mol) |
| --- | --- | --- |
| C-C | [CH2]C(C)=O + [CH2]C(=O)OC(C)C | 345 |
| C-C | C[C]=O + [CH2]CC(=O)OC(C)C | 357 |
| C-C | [CH3] + CC(C)OC(=O)CC[C]=O | 359 |
| C-C | C[CH]OC(=O)CCC(C)=O + [CH3] | 376 |
| C-O | CC(=O)CCC([O])=O + C[CH]C | 385 |
| C-H | CC(=O)[CH]CC(=O)OC(C)C + [H] | 392 |
| C-C | [CH2]CC(C)=O + CC(C)O[C]=O | 396 |
| C-H | CC(=O)C[CH]C(=O)OC(C)C + [H] | 401 |
| C-H | [CH2]C(=O)CCC(=O)OC(C)C + [H] | 404 |
| C-H | C[C](C)OC(=O)CCC(C)=O + [H] | 415 |
| C-O | CC(=O)CC[C]=O + CC(C)[O] | 429 |
| C-H | [CH2]C(C)OC(=O)CCC(C)=O + [H] | 431 |